# Clusters of 11 molecules of water (±0.005 eV), calculated

| hydrogen bonds | shape | relative energy (eV) |
| --- | --- | --- |
| 17 | compact | 0.00 |
| 17 | compact | 0.01 |
| 17 | compact | 0.02 |
| 16 | compact | 0.03 |
| 17 | compact | 0.03 |
| 16 | compact | 0.04 |
| 17 | compact | 0.04 |
| 17 | compact | 0.08 |
| 16 | compact | 0.10 |
| 16 | compact | 0.11 |
| 17 | compact | 0.14 |
| 17 | compact | 0.18 |

Lowest (Å):
atom,x,y,z
O,-1.761,-0.609,0.938
O,-0.685,1.732,0.403
O,0.737,-2.008,0.560
O,1.814,0.461,0.462
H,-1.060,-1.258,0.798
H,-2.029,-0.701,1.873
H,-1.173,0.884,0.570
H,-1.181,2.209,-0.262
H,1.016,-2.599,-0.140
H,1.195,-1.153,0.404
H,2.059,0.643,1.377
H,1.047,1.030,0.291
O,0.067,2.552,2.967
H,0.834,1.980,3.094
H,-0.229,2.383,2.057
O,-1.707,1.782,4.808
O,-2.433,-0.738,3.608
O,1.582,-1.997,3.231
O,2.164,0.570,3.428
O,0.439,0.311,5.867
O,-0.434,-2.133,5.172
H,-2.236,2.498,5.159
H,-1.131,2.171,4.112
H,-2.334,0.125,4.031
H,-1.889,-1.333,4.140
H,0.872,-2.236,3.846
H,1.257,-2.196,2.339
H,3.087,0.657,3.671
H,1.986,-0.405,3.364
H,1.078,0.533,5.178
H,-0.315,0.895,5.695
H,-0.112,-1.292,5.564
H,-0.527,-2.755,5.893


# Clusters of 12 molecules of water (±0.5 kJ/mol)

hydrogen bonds  shape    relative energy (kJ/mol)
20              compact  0
20              compact  1
20              long     2
20              compact  10
20              compact  10
18              compact  12
20              compact  14
18              compact  14
20              long     15
20              compact  16
18              compact  17
19              compact  18

Lowest (Å):
O -0.768 2.445 0.999
O 1.892 2.047 1.011
O -1.332 -0.148 -0.089
O 1.307 -0.617 0.139
H -1.129 1.670 0.546
H -1.075 2.366 1.912
H 0.944 2.306 0.964
H 2.385 2.737 0.567
H -1.694 -0.407 -0.937
H -0.375 -0.380 -0.112
H 1.436 -1.145 0.938
H 1.686 0.249 0.346
O -1.854 -1.844 5.274
O -1.487 0.617 6.298
O -1.641 -0.897 2.607
O -1.038 1.574 3.687
H -1.990 -1.739 4.323
H -0.989 -2.270 5.358
H -1.721 -0.290 5.995
H -2.062 0.813 7.037
H -1.793 -0.795 1.656
H -1.529 0.012 2.943
H -0.071 1.443 3.734
H -1.343 1.510 4.604
O 1.314 0.016 6.254
O 0.924 -2.520 5.448
O 1.653 0.949 3.594
O 1.023 -1.619 2.781
H 1.632 0.518 5.491
H 0.422 0.353 6.421
H 1.153 -1.636 5.818
H 1.381 -3.166 5.987
H 1.990 1.447 2.835
H 1.544 0.035 3.269
H 0.059 -1.479 2.722
H 1.148 -2.156 3.577


# Clusters of hydrogen sulfide, the lowest found of each size (from a machine-learned potential, ±0.005 eV)

| molecules | hydrogen bonds | binding energy per molecule (eV) |
| --- | --- | --- |
| 2 | 1 | 0.04 |
| 3 | 3 | 0.08 |
| 4 | 5 | 0.09 |
| 5 | 8 | 0.11 |
| 6 | 9 | 0.12 |